Calculated positions (bohr) and forces (hartree/bohr, ±0.00018), a distorted molecule. Atoms in the order of the SMILES, hydrogens last

**NCN[C@H](C(=O)O)c1ccccc1**

Energy above the relaxed shape: 0.0157 hartree

atom x y z Fx Fy Fz
N1 -5.482 -0.479 -2.564 0.0135 -0.0155 0.0043
C2 -3.181 -0.662 -4.130 -0.0232 -0.0160 -0.0132
N3 -0.906 -0.867 -2.716 0.0112 -0.0269 0.0272
C4 -0.469 1.278 -0.999 0.0175 -0.0263 0.0121
C5 1.090 3.200 -2.300 0.0170 0.0065 -0.0445
O6 1.320 5.349 -1.705 -0.0030 0.0209 0.0196
O7 2.252 2.406 -4.454 -0.0076 -0.0345 0.0064
C8 0.961 0.362 1.350 -0.0337 0.0170 -0.0216
C9 -0.395 0.141 3.578 0.0466 -0.0201 0.0106
C10 0.849 -0.809 5.709 -0.0344 0.0105 0.0101
C11 3.321 -1.482 5.674 0.0304 -0.0023 -0.0237
C12 4.652 -1.212 3.407 0.0131 0.0040 -0.0184
C13 3.461 -0.231 1.205 0.0369 -0.0233 0.0289
H14 -6.830 0.390 -3.561 -0.0101 0.0016 -0.0026
H15 -6.100 -2.253 -2.052 0.0028 0.0155 -0.0059
H16 -3.053 1.007 -5.275 -0.0012 0.0124 -0.0039
H17 -3.293 -2.245 -5.509 0.0039 0.0057 0.0106
H18 -0.870 -2.543 -1.668 -0.0012 0.0218 -0.0137
H19 -2.168 2.173 -0.417 -0.0178 0.0059 0.0048
H20 1.787 0.555 -4.592 0.0044 0.0279 0.0015
H21 -2.295 0.567 3.629 -0.0374 0.0107 0.0016
H22 -0.132 -0.977 7.493 -0.0054 0.0003 -0.0013
H23 4.256 -2.201 7.317 0.0021 -0.0021 0.0058
H24 6.682 -1.711 3.241 -0.0172 0.0031 0.0054
H25 4.619 -0.084 -0.484 -0.0072 0.0033 -0.0001